**Computed conformers (isolated molecules, atoms numbered as in the SMILES, hydrogens last, from a machine-learned potential, ±0.4 kJ/mol)**

**Cc1ccc2cccc(Cc3ccccc3)c2c1**

conformer: shape | relative energy (kJ/mol)
- 1: C8-C9-C10-C11 109°; C9-C10-C11-C12 147° | 0.00
- 2: C8-C9-C10-C11 110°; C9-C10-C11-C12 -21° | 0.26
- 3: C8-C9-C10-C11 1°; C9-C10-C11-C12 -92° | 2.64

**NC[C@@H]1CC[C@H]2NCNC[C@@H]2C1**

- 1: H13-N1-C2-C3 170°; N1-C2-C3-C4 -175°; C2 on C3 equatorial; N7 on C6 equatorial; C10 on C11 equatorial; C5 on C6 equatorial; C12 on C11 equatorial | 0.00
- 2: H13-N1-C2-C3 174°; N1-C2-C3-C4 -62°; C2 on C3 equatorial; N7 on C6 equatorial; C10 on C11 equatorial; C5 on C6 equatorial; C12 on C11 equatorial | 0.38
- 3: H13-N1-C2-C3 -56°; N1-C2-C3-C4 -62°; C2 on C3 equatorial; N7 on C6 equatorial; C10 on C11 equatorial; C5 on C6 equatorial; C12 on C11 equatorial | 0.44
- 4: H13-N1-C2-C3 -59°; N1-C2-C3-C4 62°; C2 on C3 equatorial; N7 on C6 equatorial; C10 on C11 equatorial; C5 on C6 equatorial; C12 on C11 equatorial | 2.62
- 5: H13-N1-C2-C3 55°; N1-C2-C3-C4 -175°; C2 on C3 equatorial; N7 on C6 equatorial; C10 on C11 equatorial; C5 on C6 equatorial; C12 on C11 equatorial | 11.26